**Geometry (calculated, gas phase, Å, at the energy minimum)**

12
C5H4O3
H 0.21 2.14 0.01
H 2.63 1.21 0.90
H -2.18 0.79 -0.81
C 0.51 1.12 0.15
C 1.77 0.63 0.61
O 0.44 -1.12 0.19
H 2.34 -1.51 0.88
O -3.41 -1.24 -1.17
C -1.59 -0.09 -0.56
O -2.13 -1.23 -0.72
C 1.66 -0.72 0.62
C -0.26 0.01 -0.09
SMILES: [O-]/[O+]=C/c1ccco1